## Computed conformers (gas phase, atoms numbered as in the SMILES, hydrogens last, machine-learned potential, ±0.1 kcal/mol)

### C#CCC[C@H](C=O)CC

{"conformer": "1", "shape": "C2-C3-C4-C5 -62°; C3-C4-C5-C6 -69°; C4-C5-C6-O7 -8°; C4-C5-C8-C9 -71°", "delta_e_kcal_per_mol": 0.00}
{"conformer": "2", "shape": "C2-C3-C4-C5 58°; C3-C4-C5-C6 -173°; C4-C5-C6-O7 -134°; C4-C5-C8-C9 53°", "delta_e_kcal_per_mol": 0.67}
{"conformer": "3", "shape": "C2-C3-C4-C5 -177°; C3-C4-C5-C6 -72°; C4-C5-C6-O7 -5°; C4-C5-C8-C9 59°", "delta_e_kcal_per_mol": 0.90}
{"conformer": "4", "shape": "C2-C3-C4-C5 -177°; C3-C4-C5-C6 69°; C4-C5-C6-O7 -116°; C4-C5-C8-C9 -164°", "delta_e_kcal_per_mol": 1.13}
{"conformer": "5", "shape": "C2-C3-C4-C5 -180°; C3-C4-C5-C6 72°; C4-C5-C6-O7 1°; C4-C5-C8-C9 -58°", "delta_e_kcal_per_mol": 1.25}

### Cc1cccc(C(=O)NCF)c1

{"conformer": "1", "shape": "C5-C6-C7-O8 -157°; C6-C7-N9-C10 174°; C7-N9-C10-F11 -87°", "delta_e_kcal_per_mol": 0.00}
{"conformer": "2", "shape": "C5-C6-C7-O8 155°; C6-C7-N9-C10 172°; C7-N9-C10-F11 -94°", "delta_e_kcal_per_mol": 0.22}
{"conformer": "3", "shape": "C5-C6-C7-O8 39°; C6-C7-N9-C10 12°; C7-N9-C10-F11 -100°", "delta_e_kcal_per_mol": 2.25}
{"conformer": "4", "shape": "C5-C6-C7-O8 138°; C6-C7-N9-C10 -11°; C7-N9-C10-F11 99°", "delta_e_kcal_per_mol": 2.28}

### C[C@H](C#Cc1nnn[nH]1)[C@H]1CCCc2n[nH]nc21

{"conformer": "1", "shape": "C1-C2-C10-C11 61°", "delta_e_kcal_per_mol": 0.00}
{"conformer": "2", "shape": "C1-C2-C10-C11 58°", "delta_e_kcal_per_mol": 0.04}
{"conformer": "3", "shape": "C1-C2-C10-C11 -70°", "delta_e_kcal_per_mol": 1.01}
{"conformer": "4", "shape": "C1-C2-C10-C11 175°", "delta_e_kcal_per_mol": 1.01}
{"conformer": "5", "shape": "C1-C2-C10-C11 63°", "delta_e_kcal_per_mol": 1.58}